Effects of one substituent, computed (gas phase, 298.15 K, machine-learned potential, ±0.03 eV)

**Addition of hydrogen cyanide to the carbonyl group with C#N**

substituent	molecule	product	reaction enthalpy (eV)
fluoro	N#Cc1ccc(C(O)CC(=O)CF)cc1	N#Cc1ccc(C(O)CC(O)(C#N)CF)cc1	-0.538
difluoromethyl	N#Cc1ccc(C(O)CC(=O)CC(F)F)cc1	N#Cc1ccc(C(O)CC(O)(C#N)CC(F)F)cc1	-0.489
mercapto	N#Cc1ccc(C(O)CC(=O)CS)cc1	N#Cc1ccc(C(O)CC(O)(C#N)CS)cc1	-0.464
H	CC(=O)CC(O)c1ccc(C#N)cc1	CC(O)(C#N)CC(O)c1ccc(C#N)cc1	-0.471
bromo	N#Cc1ccc(C(O)CC(=O)CBr)cc1	N#Cc1ccc(C(O)CC(O)(C#N)CBr)cc1	-0.493
aminomethyl	N#Cc1ccc(C(O)CC(=O)CCN)cc1	N#Cc1ccc(C(O)CC(O)(C#N)CCN)cc1	-0.411
isopropenyl	C=C(C)CC(=O)CC(O)c1ccc(C#N)cc1	C=C(C)CC(O)(C#N)CC(O)c1ccc(C#N)cc1	-0.471

**Bond dissociation enthalpy**

substituent	molecule	product	bond dissociation enthalpy (eV)
methylsulfonyl	COCC(O)CS(C)(=O)=O	COCC([O])CS(C)(=O)=O + [H]	4.719
chloro	COCC(O)CCl	COCC([O])CCl + [H]	4.641
nitro	COCC(O)C[N+](=O)[O-]	COCC([O])C[N+](=O)[O-] + [H]	4.685
aminomethyl	COCC(O)CCN	COCC([O])CCN + [H]	4.645
fluoro	COCC(O)CF	COCC([O])CF + [H]	4.651
cyclopropyl	COCC(O)CC1CC1	COCC([O])CC1CC1 + [H]	4.647
2-furyl	COCC(O)Cc1ccco1	COCC([O])Cc1ccco1 + [H]	4.664
mercapto	COCC(O)CS	COCC([O])CS + [H]	4.698
carbamoyl	COCC(O)CC(N)=O	COCC([O])CC(N)=O + [H]	4.739
ethyl	CCCC(O)COC	CCCC([O])COC + [H]	4.665
phenyl	COCC(O)Cc1ccccc1	COCC([O])Cc1ccccc1 + [H]	4.612
H	COCC(C)O	COCC(C)[O] + [H]	4.659